Enthalpies of isomers (computed, gas phase, 298.15 K)

**C14H26F2N2O (±0.013 eV)**

isomer,enthalpy above the lowest of these (eV)
CC(C)(CC(F)F)O[C@@]12CCC[C@@H]1CC[C@H](NN)C2,0.000
CC(C)(CC(F)F)O[C@@]12CCC[C@H]1CC[C@H](NN)C2,0.030
CC(C)(CC(F)F)O[C@@]12CCC[C@H]1CC[C@@H](NN)C2,0.088
CC(C)(CC(F)F)O[C@@]12CCC[C@@H]1CC[C@@H](NN)C2,0.274

**C15H26F2N2 (±0.013 eV)**

isomer,enthalpy above the lowest of these (eV)
N[C@@]12CCC[C@@H]1C[C@@H]([C@H](C(F)F)[C@@H]1CCNC1)CC2,0.000
N[C@@]12CCC[C@@H]1C[C@H]([C@H](C(F)F)[C@H]1CCNC1)CC2,0.015
N[C@@]12CCC[C@@H]1C[C@@H]([C@@H](C(F)F)[C@H]1CCNC1)CC2,0.029
N[C@@]12CCC[C@@H]1C[C@H]([C@@H](C(F)F)[C@@H]1CCNC1)CC2,0.106

**C4H9BClNO3 (±0.009 eV)**

isomer,enthalpy above the lowest of these (eV)
CO/C(CCl)=N/CB(O)O,0.000
CO/C(CCl)=N\CB(O)O,0.140

**C4H7FO (±0.007 eV)**

isomer,enthalpy above the lowest of these (eV)
OC[C@@H]1C[C@H]1F,0.000
OC[C@@H]1C[C@@H]1F,0.016

**C8H7N7O6S3 (±0.015 eV)**

isomer,enthalpy above the lowest of these (eV)
CSc1snnc1S(=O)(=O)N/C(=N/c1nnc(C(=O)O)[nH]1)C(=O)O,0.000
CSc1snnc1S(=O)(=O)N/C(=N\c1nnc(C(=O)O)[nH]1)C(=O)O,0.068

**C12H16O (±0.01 eV)**

isomer,enthalpy above the lowest of these (eV)
OC[C@@H]1CC[C@H](c2ccccc2)C1,0.000
OC[C@@H]1CC[C@@H](c2ccccc2)C1,0.014

**C7H12O (±0.008 eV)**

isomer,enthalpy above the lowest of these (eV)
C=COC/C=C/CC,0.000
C=COC/C=C\CC,0.068

**C6H9F2N (±0.008 eV)**

isomer,enthalpy above the lowest of these (eV)
C=CC/C=N/CC(F)F,0.000
C=CC/C=N\CC(F)F,0.129